# Conformers, calculated (gas phase, atoms numbered as in the SMILES, hydrogens last, ±0.1 kcal/mol)

## O=[N+]([O-])CC[C@H](S)Cl

conformer: shape | energy above the lowest (kcal/mol)
1: O1-N2-C4-C5 83°; N2-C4-C5-C6 68°; C4-C5-C6-S7 -174°; C5-C6-S7-H14 176° | 0.00
2: O1-N2-C4-C5 -85°; N2-C4-C5-C6 -66°; C4-C5-C6-S7 -63°; C5-C6-S7-H14 -63° | 0.19
3: O1-N2-C4-C5 -83°; N2-C4-C5-C6 -60°; C4-C5-C6-S7 -60°; C5-C6-S7-H14 83° | 0.41
4: O1-N2-C4-C5 -89°; N2-C4-C5-C6 176°; C4-C5-C6-S7 -177°; C5-C6-S7-H14 176° | 0.83
5: O1-N2-C4-C5 90°; N2-C4-C5-C6 179°; C4-C5-C6-S7 61°; C5-C6-S7-H14 175° | 0.84

## O=[N+]([O-])c1ccc([C@H](Cl)CCC2CC2)cc1

1: O1-N2-C4-C5 -179°; C6-C7-C8-Cl9 56°; C7-C8-C10-C11 -175°; C8-C10-C11-C12 62°; C10-C11-C12-C13 -89° | 0.00
2: O1-N2-C4-C5 -179°; C6-C7-C8-Cl9 -120°; C7-C8-C10-C11 -61°; C8-C10-C11-C12 179°; C10-C11-C12-C13 -82° | 0.37
3: O1-N2-C4-C5 -179°; C6-C7-C8-Cl9 -107°; C7-C8-C10-C11 -64°; C8-C10-C11-C12 -63°; C10-C11-C12-C13 96° | 0.47
4: O1-N2-C4-C5 179°; C6-C7-C8-Cl9 -128°; C7-C8-C10-C11 -179°; C8-C10-C11-C12 56°; C10-C11-C12-C13 146° | 0.47
5: O1-N2-C4-C5 -178°; C6-C7-C8-Cl9 -123°; C7-C8-C10-C11 -61°; C8-C10-C11-C12 -178°; C10-C11-C12-C13 154° | 0.55

## O=[N+]([O-])c1ccc([C@H](Cl)CCCCl)cc1

1: O1-N2-C4-C5 3°; C6-C7-C8-Cl9 -133°; C7-C8-C10-C11 -180°; C8-C10-C11-C12 51°; C10-C11-C12-Cl13 56° | 0.00
2: O1-N2-C4-C5 0°; C6-C7-C8-Cl9 -130°; C7-C8-C10-C11 -174°; C8-C10-C11-C12 180°; C10-C11-C12-Cl13 -64° | 0.64
3: O1-N2-C4-C5 2°; C6-C7-C8-Cl9 -123°; C7-C8-C10-C11 -61°; C8-C10-C11-C12 -179°; C10-C11-C12-Cl13 66° | 0.92
4: O1-N2-C4-C5 -180°; C6-C7-C8-Cl9 66°; C7-C8-C10-C11 -62°; C8-C10-C11-C12 177°; C10-C11-C12-Cl13 -66° | 0.93
5: O1-N2-C4-C5 -1°; C6-C7-C8-Cl9 -114°; C7-C8-C10-C11 -56°; C8-C10-C11-C12 -54°; C10-C11-C12-Cl13 -56° | 0.98

## O=[N+]([O-])c1ccc(CC[C@H](Cl)C(F)(F)F)cc1

1: O1-N2-C4-C5 -179°; C6-C7-C8-C9 -73°; C7-C8-C9-C10 -58°; C8-C9-C10-Cl11 -63°; C9-C10-C12-F13 58° | 0.00
2: O1-N2-C4-C5 0°; C6-C7-C8-C9 -86°; C7-C8-C9-C10 -178°; C8-C9-C10-Cl11 -64°; C9-C10-C12-F13 -60° | 1.01
3: O1-N2-C4-C5 -180°; C6-C7-C8-C9 -89°; C7-C8-C9-C10 -173°; C8-C9-C10-Cl11 63°; C9-C10-C12-F13 -51° | 1.73
4: O1-N2-C4-C5 0°; C6-C7-C8-C9 -112°; C7-C8-C9-C10 58°; C8-C9-C10-Cl11 -168°; C9-C10-C12-F13 -66° | 1.87